Conformers, calculated (isolated molecules, atoms numbered as in the SMILES, hydrogens last, machine-learned potential, ±0.4 kJ/mol)

**CC#C/C=C/N(C)CCc1ccccc1**

| conformer | shape | ΔE (kJ/mol) |
| --- | --- | --- |
| 1 | C4-C5-N6-C7 -3°; C5-N6-C8-C9 68°; N6-C8-C9-C10 58°; C8-C9-C10-C11 79° | 0.00 |
| 2 | C4-C5-N6-C7 -6°; C5-N6-C8-C9 86°; N6-C8-C9-C10 -67°; C8-C9-C10-C11 91° | 1.14 |
| 3 | C4-C5-N6-C7 -7°; C5-N6-C8-C9 78°; N6-C8-C9-C10 -180°; C8-C9-C10-C11 86° | 1.35 |
| 4 | C4-C5-N6-C7 158°; C5-N6-C8-C9 75°; N6-C8-C9-C10 -178°; C8-C9-C10-C11 88° | 4.26 |

**CC#C/C=C\N(C)CCc1ccccc1**

| conformer | shape | ΔE (kJ/mol) |
| --- | --- | --- |
| 1 | C4-C5-N6-C7 164°; C5-N6-C8-C9 75°; N6-C8-C9-C10 -178°; C8-C9-C10-C11 -75° | 0.00 |
| 2 | C4-C5-N6-C7 9°; C5-N6-C8-C9 68°; N6-C8-C9-C10 55°; C8-C9-C10-C11 -92° | 4.17 |
| 3 | C4-C5-N6-C7 0°; C5-N6-C8-C9 90°; N6-C8-C9-C10 -62°; C8-C9-C10-C11 95° | 5.09 |

**CC#C/C=C/N(C)CNC(C)=O**

| conformer | shape | ΔE (kJ/mol) |
| --- | --- | --- |
| 1 | C4-C5-N6-C7 -7°; C5-N6-C8-N9 76°; N6-C8-N9-C10 96°; C8-N9-C10-C11 -175° | 0.00 |
| 2 | C4-C5-N6-C7 -7°; C5-N6-C8-N9 76°; N6-C8-N9-C10 96°; C8-N9-C10-C11 -177° | 0.37 |
| 3 | C4-C5-N6-C7 153°; C5-N6-C8-N9 71°; N6-C8-N9-C10 95°; C8-N9-C10-C11 -174° | 4.14 |
| 4 | C4-C5-N6-C7 -153°; C5-N6-C8-N9 -71°; N6-C8-N9-C10 -96°; C8-N9-C10-C11 174° | 4.24 |